**Geometry (calculated, isolated molecules, Å, at the energy minimum)**

43
C15H20ClN3O3S
H 2.39 -0.26 -5.30
H -0.09 3.79 3.11
N 0.72 0.73 -2.56
H 1.88 -2.88 -5.48
O -0.14 -0.53 -0.84
S 2.25 0.07 1.22
C 0.95 -1.66 -2.57
H 0.77 -1.82 1.07
C 1.86 -0.36 -4.36
O -2.69 -0.39 2.33
C 2.15 -2.86 -4.43
H -0.64 -1.44 2.97
H 0.66 -0.65 3.88
H -4.16 -1.70 0.63
C -0.16 0.60 2.34
H 1.94 -2.04 2.39
H -4.61 -0.69 -0.77
H 3.24 -2.89 -4.37
C -0.49 0.72 -0.23
C -0.78 1.71 3.18
H 0.75 -2.59 -2.07
H -1.86 1.64 3.25
H -1.07 3.32 1.72
H 0.37 1.38 -0.20
C -2.22 -0.06 1.27
O -2.89 -0.15 0.10
C 0.22 -0.77 2.89
H -1.28 1.18 -0.82
Cl 1.63 2.32 -4.41
C -0.31 2.98 2.42
N 0.91 2.58 1.65
N -0.96 0.45 1.09
H -0.37 1.68 4.19
C 1.26 -1.34 1.91
C 1.38 0.75 -3.71
C -4.21 -0.69 0.23
H 1.64 1.28 3.14
H -4.81 -0.07 0.89
C 1.64 -1.61 -3.77
C 1.21 1.25 2.14
H 1.68 3.21 1.83
H 1.76 -3.75 -3.95
C 0.52 -0.45 -2.01
SMILES: COC(=O)N(COc1cc(C)cc(Cl)n1)[C@]12CCN[C@@H]1SCC2

20
C7H4Br2ClN3O2S
C -1.39 0.29 -0.27
C -2.74 0.77 -0.67
C -0.17 -1.22 0.92
H 3.49 0.52 -0.04
O -2.31 0.04 -2.71
N 0.98 0.43 -0.33
H -3.29 0.86 1.54
C 1.02 -0.65 0.45
H -2.80 -0.00 -3.54
N -3.23 0.64 -1.85
Br 3.16 0.96 2.38
C 3.50 -0.15 0.82
H 4.45 -0.64 0.96
S -3.71 1.61 0.52
N -1.35 -0.75 0.56
O 2.61 -2.35 0.89
C -0.20 0.90 -0.69
Br -0.23 2.45 -1.73
C 2.40 -1.18 0.75
Cl -0.18 -2.52 2.03
SMILES: O=C(CBr)c1nc(Br)c(/C(S)=N\O)nc1Cl

28
C12H14O2
O -0.20 0.28 0.53
C -1.41 -1.45 -1.21
H 0.41 0.77 2.43
C -0.04 -3.23 -0.34
H 2.03 3.77 1.16
H -1.48 2.28 1.25
H -0.10 2.76 -0.76
H -0.28 3.08 2.26
C 0.24 -0.98 0.63
C 1.70 3.05 0.42
H -2.08 -4.37 -2.78
C -1.62 -3.68 -2.10
H -1.70 -0.41 -1.20
H 0.72 -3.55 0.36
C -0.63 -4.12 -1.22
C 0.41 1.23 1.45
C -2.00 -2.34 -2.09
H 2.30 3.20 -0.48
C 0.20 3.24 0.17
C -0.43 -1.89 -0.33
H 2.14 0.92 0.20
C 1.82 1.62 0.97
H -0.10 4.29 0.12
H -2.77 -2.00 -2.78
C -0.42 2.50 1.35
H 2.54 1.55 1.79
H -0.33 -5.16 -1.22
O 1.08 -1.33 1.43
SMILES: O=C(OC1CCCC1)c1ccccc1

33
C12H12BrN5O2S
C 0.16 -2.48 4.02
H 2.21 0.55 0.05
H 1.81 -0.25 -2.38
O 0.62 -1.13 -0.57
H 1.62 2.15 0.54
C 0.92 3.06 -1.95
C -2.51 1.35 -0.80
H -3.03 -2.39 -0.47
N -2.79 0.12 -0.43
N -0.07 -2.26 1.84
C -2.08 -2.13 -0.00
Br -3.96 2.55 -0.87
H 0.99 0.83 -3.52
C -0.28 1.04 -1.09
N -1.33 1.84 -1.15
N 0.79 -2.35 2.89
H 1.90 3.43 -2.24
H 0.50 -1.69 0.22
H 2.98 2.01 -0.57
S -1.56 -2.50 3.91
C -1.32 -2.33 2.21
C 1.65 0.79 -2.65
H 0.53 3.68 -1.15
O -2.37 -2.29 1.41
C -1.74 -0.72 -0.36
C 1.07 1.61 -1.49
N 1.34 -2.69 6.31
C 2.02 1.57 -0.29
H 0.25 3.14 -2.80
H 2.61 1.22 -2.95
C -0.45 -0.30 -0.66
H -1.30 -2.83 -0.29
C 0.84 -2.59 5.27
SMILES: CC(C)(C)c1nc(Br)nc(COc2nnc(C#N)s2)c1O

12
C4H2N4O2
C -0.00 -2.72 -0.23
H -1.68 -0.71 -1.62
O 1.81 1.74 1.83
N 0.92 1.86 1.01
N -0.61 0.78 -0.51
N 0.75 -0.55 0.64
O 0.42 2.92 0.63
C -0.92 -0.49 -0.89
C 0.38 0.67 0.40
N 0.03 -3.87 -0.29
C -0.07 -1.29 -0.17
H -1.02 1.65 -0.81
SMILES: N#Cc1c[nH]c([N+](=O)[O-])n1

18
C10H6FN
H 2.35 -1.46 0.31
C -1.70 -1.17 -3.67
H -1.94 0.86 -0.80
H 1.14 -1.95 -1.80
C -0.46 -0.57 -1.41
H -1.44 2.10 1.69
F 2.37 0.17 2.89
C -1.13 -0.89 -2.64
C 0.89 -0.01 0.95
N -0.63 1.51 1.65
C 1.27 0.52 2.22
C 1.43 -0.96 0.07
C -1.01 0.37 -0.55
H -2.20 -1.40 -4.57
C 0.75 -1.23 -1.10
H 0.30 2.03 3.52
C -0.33 0.64 0.63
C 0.34 1.43 2.62
SMILES: C#Cc1ccc2c(F)c[nH]c2c1